# Dissociation curves, computed (isolated molecules, molecules kept rigid in the shapes that they have in contact, zero with the same shapes far apart, ±0.4 kJ/mol)

## bromide ([Br-]) and hydrogen sulfide (S), Br···H

distance (Å),energy (kJ/mol)
1.89,-30.1
2.09,-44.3
2.29,-47.6
2.49,-45.7
2.69,-41.7
2.99,-34.8
3.29,-28.4
3.79,-20.3
4.29,-14.9
5.29,-8.6
6.29,-5.3
8.29,-2.9

## CC#CCC and chloromethane (CCl), C···Cl

distance (Å),energy (kJ/mol)
3.39,-5.1
3.59,-11.3
3.79,-12.7
3.99,-11.9
4.19,-10.3
4.49,-7.8
4.79,-5.7
5.29,-3.4
5.79,-2.0
6.79,-0.8
7.79,-0.4
9.79,-0.1

## CO[C@@H](C)O and fluoromethane (CF), H···F

distance (Å),energy (kJ/mol)
1.59,-6.2
1.79,-19.7
1.99,-22.5
2.19,-21.0
2.39,-18.2
2.69,-13.7
2.99,-10.1
3.49,-6.0
3.99,-3.7
4.99,-1.6
5.99,-0.8
7.99,-0.3

## C/N=C/OC and formamide (NC=O), N···H

distance (Å),energy (kJ/mol)
1.63,-14.1
1.83,-31.8
2.03,-35.7
2.23,-33.5
2.43,-29.2
2.73,-22.2
3.03,-16.3
3.53,-9.7
4.03,-6.0
5.03,-2.5
6.03,-1.2
8.03,-0.4

## [C-]#[N+]COC and c1cnc[nH]1, C···N

distance (Å),energy (kJ/mol)
2.97,-15.8
3.17,-25.9
3.37,-28.2
3.57,-26.8
3.77,-24.1
4.07,-19.5
4.37,-15.4
4.87,-10.5
5.37,-7.3
6.37,-3.8
7.37,-2.3
9.37,-1.0

## C=C(C)CO[SiH3] and ethylene oxide (C1CO1), Si···C

distance (Å),energy (kJ/mol)
3.82,-13.3
4.02,-18.3
4.22,-19.5
4.42,-18.8
4.62,-17.3
4.92,-14.6
5.22,-12.0
5.72,-8.4
6.22,-5.8
7.22,-2.7
8.22,-1.4
10.22,-0.5